# Computed reaction thermochemistry (isolated molecules, 298.15 K, from a machine-learned potential, ±2 kJ/mol)

reaction: type | heat of reaction (kJ/mol) | Gibbs energy of reaction (kJ/mol)
NC1(Cl)NC(=O)NC1=O + hydrogen chloride, Cl ⇌ NC1NC(=O)NC1=O + chlorine, ClCl: reverse of the chlorination of a saturated carbon | 127.6 | 122.6
OOCC(Br)C(Br)CS ⇌ OOCC=CCS + bromine, BrBr: reverse of the addition of bromine to the C=C bond | 121.4 | 70.8
OOCCC(O)CS ⇌ OOCC=CCS + water, O: reverse of the addition of water to the C=C bond | 54.5 | -0.6
OOC(Cl)C=CCS + hydrogen chloride, Cl ⇌ OOCC=CCS + chlorine, ClCl: reverse of the chlorination of a saturated carbon | 137.8 | 134.2
OOCCC(Br)CS ⇌ OOCC=CCS + hydrogen bromide, Br: reverse of the addition of hydrogen bromide to the C=C bond | 75.2 | 27.3
CC=CCOO + methanethiol, CS ⇌ OOCC=CCS + methane, C: reverse of the exchange of groups with methane | -12.5 | -4.0
OOCC(Cl)CCS ⇌ OOCC=CCS + hydrogen chloride, Cl: reverse of the addition of hydrogen chloride to the C=C bond | 65.2 | 17.9
OOCC=CC(S)Cl + hydrogen chloride, Cl ⇌ OOCC=CCS + chlorine, ClCl: reverse of the chlorination of a saturated carbon | 115.2 | 107.4
C=CCS + CCOO ⇌ OOCC=CCS + methane, C: reverse of the exchange of groups with methane | -16.5 | -8.1
NC1COOC1Cl + hydrogen chloride, Cl ⇌ NC1COOC1 + chlorine, ClCl: reverse of the chlorination of a saturated carbon | 134.3 | 132.4
NC1(Cl)COOC1 + hydrogen chloride, Cl ⇌ NC1COOC1 + chlorine, ClCl: reverse of the chlorination of a saturated carbon | 136.5 | 133.3
hydrogen cyanide, C#N + Cc1cccnc1F ⇌ N#Cc1cccnc1F + methane, C: reverse of the exchange of groups with methane | -17.8 | -15.0
N#Cc1cc([N+](=O)[O-])cnc1F + water, O ⇌ N#Cc1cccnc1F + nitric acid, O[N+](=O)[O-]: reverse of the nitration of the aromatic ring with nitric acid | 103.4 | 98.0
N#Cc1ccc(Cl)nc1F + hydrogen chloride, Cl ⇌ N#Cc1cccnc1F + chlorine, ClCl: reverse of the chlorination of the aromatic ring | 121.5 | 119.4
N#Cc1ccc([N+](=O)[O-])nc1F + water, O ⇌ N#Cc1cccnc1F + nitric acid, O[N+](=O)[O-]: reverse of the nitration of the aromatic ring with nitric acid | 103.0 | 97.7
N#Cc1cc(Cl)cnc1F + hydrogen chloride, Cl ⇌ N#Cc1cccnc1F + chlorine, ClCl: reverse of the chlorination of the aromatic ring | 109.6 | 107.8
NC(=O)c1cccnc1F ⇌ N#Cc1cccnc1F + water, O: reverse of the addition of water to the C≡N bond | 90.0 | 42.3
Clc1ccc(Br)s1 + hydrogen chloride, Cl ⇌ 2-bromothiophene, Brc1cccs1 + chlorine, ClCl: reverse of the chlorination of the aromatic ring | 104.3 | 102.9
O=[N+]([O-])c1ccc(Br)s1 + water, O ⇌ 2-bromothiophene, Brc1cccs1 + nitric acid, O[N+](=O)[O-]: reverse of the nitration of the aromatic ring with nitric acid | 108.0 | 102.6
O=[N+]([O-])c1ccsc1Br + water, O ⇌ 2-bromothiophene, Brc1cccs1 + nitric acid, O[N+](=O)[O-]: reverse of the nitration of the aromatic ring with nitric acid | 103.2 | 97.3
2-chlorothiophene, Clc1cccs1 + hydrogen bromide, Br ⇌ 2-bromothiophene, Brc1cccs1 + hydrogen chloride, Cl: reverse of the exchange of bromine for chlorine | -7.0 | -7.0
Clc1ccsc1Br + hydrogen chloride, Cl ⇌ 2-bromothiophene, Brc1cccs1 + chlorine, ClCl: reverse of the chlorination of the aromatic ring | 112.8 | 110.9
N=CC(Cl)CF + hydrogen chloride, Cl ⇌ N=CCCF + chlorine, ClCl: reverse of the chlorination of a saturated carbon | 111.7 | 109.1
C=N + CCCF ⇌ N=CCCF + methane, C: reverse of the exchange of groups with methane | -33.7 | -26.9
N=CCC(F)Cl + hydrogen chloride, Cl ⇌ N=CCCF + chlorine, ClCl: reverse of the chlorination of a saturated carbon | 126.5 | 125.1
NCCCF ⇌ N=CCCF + hydrogen, [H][H]: reverse of the hydrogenation of the C=N bond | 94.6 | 58.5
CC=N + CCF ⇌ N=CCCF + methane, C: reverse of the exchange of groups with methane | -10.1 | -1.9
ethylacetylene, C#CCC + C=[O+][O-] ⇌ C#CCC=[O+][O-] + methane, C: reverse of the exchange of groups with methane | -45.6 | -38.0
C=CCC=[O+][O-] ⇌ C#CCC=[O+][O-] + hydrogen, [H][H]: reverse of the hydrogenation of the C#C bond to C=C | 172.1 | 136.0
C#CC(Cl)C=[O+][O-] + hydrogen chloride, Cl ⇌ C#CCC=[O+][O-] + chlorine, ClCl: reverse of the chlorination of a saturated carbon | 85.6 | 84.0
acetylene, C#C + CCC=[O+][O-] ⇌ C#CCC=[O+][O-] + methane, C: reverse of the exchange of groups with methane | -21.4 | -21.2
Oc1c(S)ccnc1Cl + hydrogen chloride, Cl ⇌ Oc1cnccc1S + chlorine, ClCl: reverse of the chlorination of the aromatic ring | 137.0 | 133.7
Oc1cncc(Cl)c1S + hydrogen chloride, Cl ⇌ Oc1cnccc1S + chlorine, ClCl: reverse of the chlorination of the aromatic ring | 118.1 | 114.9
O=[N+]([O-])c1nccc(S)c1O + water, O ⇌ Oc1cnccc1S + nitric acid, O[N+](=O)[O-]: reverse of the nitration of the aromatic ring with nitric acid | 136.6 | 128.2
O=[N+]([O-])c1cc(S)c(O)cn1 + water, O ⇌ Oc1cnccc1S + nitric acid, O[N+](=O)[O-]: reverse of the nitration of the aromatic ring with nitric acid | 119.1 | 113.3
CC=CCC(=O)C(O)F ⇌ CC#CCC(=O)C(O)F + hydrogen, [H][H]: reverse of the hydrogenation of the C#C bond to C=C | 166.2 | 125.8
CC#CCC(O)(O)C(O)F ⇌ CC#CCC(=O)C(O)F + water, O: reverse of the hydration of the carbonyl group | 43.7 | -6.8
CC#CC + CC(=O)C(O)F ⇌ CC#CCC(=O)C(O)F + methane, C: reverse of the exchange of groups with methane | -0.8 | 5.2
CC#CCC(O)(C#N)C(O)F ⇌ CC#CCC(=O)C(O)F + hydrogen cyanide, C#N: reverse of the addition of hydrogen cyanide to the carbonyl group | 47.1 | -0.7
CC#CCC(=NC)C(O)F + water, O ⇌ CC#CCC(=O)C(O)F + methylamine, CN: reverse of the imine formation with methylamine | 16.6 | 12.2
CC#CCC(O)(OC)C(O)F ⇌ CC#CCC(=O)C(O)F + methanol, CO: reverse of the addition of methanol to the carbonyl group | 54.5 | -2.2
CC#CCC(O)C(O)F ⇌ CC#CCC(=O)C(O)F + hydrogen, [H][H]: reverse of the hydrogenation of the C=O bond | 85.5 | 47.5
CC#CCC(=NO)C(O)F + water, O ⇌ CC#CCC(=O)C(O)F + hydroxylamine, NO: reverse of the oxime formation | 48.4 | 40.3
NC(Cl)C1CCCSC1 + hydrogen chloride, Cl ⇌ NCC1CCCSC1 + chlorine, ClCl: reverse of the chlorination of a saturated carbon | 148.0 | 144.3
NCC1CCCS(=O)C1 + water, O ⇌ NCC1CCCSC1 + hydrogen peroxide, OO: reverse of the oxidation of the sulfur atom with hydrogen peroxide | 218.6 | 212.7
CC1CCCSC1 + methylamine, CN ⇌ NCC1CCCSC1 + methane, C: reverse of the exchange of groups with methane | -18.9 | -11.0
NCC1CSCC(Cl)C1 + hydrogen chloride, Cl ⇌ NCC1CCCSC1 + chlorine, ClCl: reverse of the chlorination of a saturated carbon | 135.1 | 132.9
CCOCF + methyl formate, COC=O ⇌ COC(=O)COCF + methane, C: reverse of the exchange of groups with methane | -23.8 | -14.6
COC(=O)COC(F)Cl + hydrogen chloride, Cl ⇌ COC(=O)COCF + chlorine, ClCl: reverse of the chlorination of a saturated carbon | 125.0 | 121.3
COC(=O)C(Cl)OCF + hydrogen chloride, Cl ⇌ COC(=O)COCF + chlorine, ClCl: reverse of the chlorination of a saturated carbon | 112.7 | 110.5
methanol, CO + O=C(O)COCF ⇌ COC(=O)COCF + water, O: reverse of the hydrolysis of the C(=O)-O bond | -21.4 | -16.3
methyl acetate, COC(C)=O + COCF ⇌ COC(=O)COCF + methane, C: reverse of the exchange of groups with methane | -7.0 | 4.6
C#CCC(N)=O + acetamide, CC(N)=O ⇌ NC(=O)C#CCC(N)=O + methane, C: reverse of the exchange of groups with methane | -11.1 | -0.9
carbamoylacetylene, C#CC(N)=O + CCC(N)=O ⇌ NC(=O)C#CCC(N)=O + methane, C: reverse of the exchange of groups with methane | -34.7 | -24.5
NC(=O)C=CCC(N)=O ⇌ NC(=O)C#CCC(N)=O + hydrogen, [H][H]: reverse of the hydrogenation of the C#C bond to C=C | 189.0 | 144.4
ammonia, N + NC(=O)C#CCC(=O)O ⇌ NC(=O)C#CCC(N)=O + water, O: reverse of the hydrolysis of the C(=O)-N bond | -16.1 | -16.6
NC(=O)C#CC(Cl)C(N)=O + hydrogen chloride, Cl ⇌ NC(=O)C#CCC(N)=O + chlorine, ClCl: reverse of the chlorination of a saturated carbon | 90.3 | 87.5
ammonia, N + NC(=O)CC#CC(=O)O ⇌ NC(=O)C#CCC(N)=O + water, O: reverse of the hydrolysis of the C(=O)-N bond | -14.5 | -16.9